Computed conformers (isolated molecules, atoms numbered as in the SMILES, hydrogens last, machine-learned potential, ±0.004 eV)

CS[C@H](N)C(=O)OCC(C)=O:

| conformer | shape | relative energy (eV) |
| --- | --- | --- |
| 1 | C1-S2-C3-N4 56°; S2-C3-N4-H16 45°; S2-C3-C5-O6 91°; C3-C5-O7-C8 174°; C5-O7-C8-C9 174° | 0.000 |
| 2 | C1-S2-C3-N4 -157°; S2-C3-N4-H16 -79°; S2-C3-C5-O6 98°; C3-C5-O7-C8 -180°; C5-O7-C8-C9 74° | 0.023 |
| 3 | C1-S2-C3-N4 -64°; S2-C3-N4-H16 172°; S2-C3-C5-O6 100°; C3-C5-O7-C8 -175°; C5-O7-C8-C9 71° | 0.034 |
| 4 | C1-S2-C3-N4 62°; S2-C3-N4-H16 -159°; S2-C3-C5-O6 126°; C3-C5-O7-C8 -180°; C5-O7-C8-C9 -72° | 0.036 |
| 5 | C1-S2-C3-N4 -71°; S2-C3-N4-H16 -64°; S2-C3-C5-O6 -119°; C3-C5-O7-C8 171°; C5-O7-C8-C9 -71° | 0.053 |

CCOc1ccc(Sc2ccccc2)cc1:

| conformer | shape | relative energy (eV) |
| --- | --- | --- |
| 1 | C1-C2-O3-C4 -179°; C2-O3-C4-C5 -1°; C6-C7-S8-C9 93°; C7-S8-C9-C10 178° | 0.000 |
| 2 | C1-C2-O3-C4 -178°; C2-O3-C4-C5 -1°; C6-C7-S8-C9 88°; C7-S8-C9-C10 -176° | 0.001 |
| 3 | C1-C2-O3-C4 -79°; C2-O3-C4-C5 178°; C6-C7-S8-C9 -85°; C7-S8-C9-C10 -3° | 0.050 |

c1ccn(C2CCC2)c1:

| conformer | shape | relative energy (eV) |
| --- | --- | --- |
| 1 | C3-N4-C5-C6 -54° | 0.000 |
| 2 | C3-N4-C5-C6 146° | 0.026 |
| 3 | C3-N4-C5-C6 104° | 0.091 |
| 4 | C3-N4-C5-C6 -47° | 0.099 |

c1ccc(C[C@H]2CCC[C@@H](C3CC3)O2)cc1:

| conformer | shape | relative energy (eV) |
| --- | --- | --- |
| 1 | C3-C4-C5-C6 75°; C4-C5-C6-C7 63°; C9-C10-C11-C12 -86°; C5 on C6 equatorial; C11 on C10 equatorial | 0.000 |
| 2 | C3-C4-C5-C6 -78°; C4-C5-C6-C7 -59°; C9-C10-C11-C12 84°; C5 on C6 equatorial; C11 on C10 equatorial | 0.000 |
| 3 | C3-C4-C5-C6 -102°; C4-C5-C6-C7 67°; C9-C10-C11-C12 156°; C5 on C6 equatorial; C11 on C10 equatorial | 0.006 |
| 4 | C3-C4-C5-C6 -76°; C4-C5-C6-C7 -55°; C9-C10-C11-C12 -155°; C5 on C6 equatorial; C11 on C10 equatorial | 0.012 |

COC/C=C/[C@H](C=O)SC:

| conformer | shape | relative energy (eV) |
| --- | --- | --- |
| 1 | C1-O2-C3-C4 -69°; O2-C3-C4-C5 122°; C4-C5-C6-C7 -136°; C5-C6-C7-O8 -22°; C5-C6-S9-C10 55° | 0.000 |
| 2 | C1-O2-C3-C4 71°; O2-C3-C4-C5 -120°; C4-C5-C6-C7 -133°; C5-C6-C7-O8 -21°; C5-C6-S9-C10 56° | 0.003 |
| 3 | C1-O2-C3-C4 -177°; O2-C3-C4-C5 -125°; C4-C5-C6-C7 -125°; C5-C6-C7-O8 142°; C5-C6-S9-C10 -172° | 0.012 |
| 4 | C1-O2-C3-C4 -176°; O2-C3-C4-C5 -127°; C4-C5-C6-C7 -139°; C5-C6-C7-O8 -23°; C5-C6-S9-C10 56° | 0.016 |
| 5 | C1-O2-C3-C4 177°; O2-C3-C4-C5 127°; C4-C5-C6-C7 -134°; C5-C6-C7-O8 -22°; C5-C6-S9-C10 55° | 0.020 |

COC/C=C\[C@H](C=O)SC:

| conformer | shape | relative energy (eV) |
| --- | --- | --- |
| 1 | C1-O2-C3-C4 177°; O2-C3-C4-C5 144°; C4-C5-C6-C7 -169°; C5-C6-C7-O8 -21°; C5-C6-S9-C10 53° | 0.000 |
| 2 | C1-O2-C3-C4 -72°; O2-C3-C4-C5 122°; C4-C5-C6-C7 -159°; C5-C6-C7-O8 -22°; C5-C6-S9-C10 53° | 0.007 |
| 3 | C1-O2-C3-C4 -73°; O2-C3-C4-C5 120°; C4-C5-C6-C7 -151°; C5-C6-C7-O8 142°; C5-C6-S9-C10 -176° | 0.011 |
| 4 | C1-O2-C3-C4 -71°; O2-C3-C4-C5 -42°; C4-C5-C6-C7 -139°; C5-C6-C7-O8 -21°; C5-C6-S9-C10 55° | 0.013 |
| 5 | C1-O2-C3-C4 180°; O2-C3-C4-C5 -145°; C4-C5-C6-C7 -164°; C5-C6-C7-O8 -21°; C5-C6-S9-C10 51° | 0.017 |